Vibrations, computed (gas phase, harmonic)

**N#C[C@@]1(Cl)C[C@@H](S(=O)(=O)C/C=N\[C@H]2Cc3n[nH]nc3N2)N1, C10H12ClN7O2S**

Frequencies (harmonic, cm-1): 26, 34, 54, 61, 64, 82, 117, 133, 141, 167, 185, 201, 236, 246, 279, 293, 307, 333, 358, 380, 410, 416, 453, 457, 492, 494, 532, 536, 564, 582, 608, 647, 673, 711, 738, 747, 773, 778, 809, 835, 855, 877, 945, 965, 976, 989, 1021, 1033, 1041, 1054, 1079, 1094, 1096, 1138, 1143, 1159, 1167, 1180, 1194, 1202, 1233, 1256, 1262, 1276, 1281, 1315, 1332, 1376, 1380, 1388, 1398, 1418, 1430, 1454, 1480, 1482, 1499, 1570, 1633, 1700, 2296, 2975, 3050, 3053, 3065, 3116, 3120, 3123, 3155, 3197, 3555, 3564, 3703
Zero-point energy: 152.0 kcal/mol
Entropy at 298.15 K (vibrations below 60 cm^-1 counted as 60): 598.0 J/(mol K)
Rotational constants (GHz): 0.403, 0.165, 0.130

**N#C[C@@]1(Cl)C[C@@H]1NCc1ccccn1, C10H10ClN3**

Frequencies (harmonic, cm-1): 21, 27, 56, 94, 114, 160, 199, 251, 274, 323, 363, 408, 463, 478, 507, 523, 559, 566, 628, 638, 750, 766, 769, 816, 859, 901, 907, 928, 974, 988, 1012, 1014, 1016, 1068, 1081, 1100, 1134, 1138, 1166, 1190, 1217, 1247, 1266, 1270, 1289, 1332, 1378, 1422, 1470, 1474, 1488, 1506, 1510, 1621, 1641, 2288, 3054, 3094, 3105, 3156, 3174, 3188, 3201, 3215, 3259, 3525
Zero-point energy: 116.7 kcal/mol
Entropy at 298.15 K (vibrations below 60 cm^-1 counted as 60): 471.9 J/(mol K)
Rotational constants (GHz): 1.137, 0.348, 0.323